# Deprotonation enthalpies (computed, isolated molecules, 298.15 K, machine-learned potential, ±0.02 eV)

## C#Cc1ccc(C(=O)O)s1

| ion formed | atom | deprotonation enthalpy (eV) |
| --- | --- | --- |
| C#Cc1ccc(C(=O)[O-])s1 | O | 14.446 |
| [C-]#Cc1ccc(C(=O)O)s1 | C | 15.592 |

## C#Cc1ccc(C(C)(C)C)s1

| ion formed | atom | deprotonation enthalpy (eV) |
| --- | --- | --- |
| [C-]#Cc1ccc(C(C)(C)C)s1 | C | 15.997 |

## C#Cc1ccc(S)s1

| ion formed | atom | deprotonation enthalpy (eV) |
| --- | --- | --- |
| C#Cc1ccc([S-])s1 | S | 14.258 |
| [C-]#Cc1ccc(S)s1 | C | 15.784 |

## C#Cc1ccc([N+](=O)[O-])s1

| ion formed | atom | deprotonation enthalpy (eV) |
| --- | --- | --- |
| [C-]#Cc1ccc([N+](=O)[O-])s1 | C | 15.321 |